Electron affinities of radicals (calculated, gas phase, 298.15 K, ±2 kJ/mol):

{"radical": "CS(=O)(=O)C1CC[C](C(N)=O)CC1", "anion": "CS(=O)(=O)C1CC[C-](C(N)=O)CC1", "electron_affinity_kj_per_mol": 175}
{"radical": "CS(=O)(=O)[C]1CCC(C(N)=O)CC1", "anion": "CS(=O)(=O)[C-]1CCC(C(N)=O)CC1", "electron_affinity_kj_per_mol": 191}
{"radical": "[CH2]S(=O)(=O)C1CCC(C(N)=O)CC1", "anion": "[CH2-]S(=O)(=O)C1CCC(C(N)=O)CC1", "electron_affinity_kj_per_mol": 248}
{"radical": "CS(=O)(=O)C1CCC(C([NH])=O)CC1", "anion": "CS(=O)(=O)C1CCC(C([NH-])=O)CC1", "electron_affinity_kj_per_mol": 319}